## Electron affinities of radicals (calculated, isolated molecules, 298.15 K, ±0.5 kcal/mol)

radical,anion,electron affinity (kcal/mol)
N#C[CH]c1ccncc1,N#C[CH-]c1ccncc1,57.1